Bond strengths (computed, isolated molecules, 298.15 K, machine-learned potential, ±0.02 eV):

CC1(NC(=O)Nc2ncns2)CCC2(NO)CCOC2(F)O1

bond  radicals formed                                                   bond dissociation enthalpy (eV)
N-O   CC1(NC(=O)Nc2ncns2)CCC2([NH])CCOC2(F)O1 + hydroxyl radical, [OH]  2.928
C-N   CC1(NC(=O)Nc2ncns2)CC[C]2CCOC2(F)O1 + [NH]O                       3.124
O-H   CC1(NC(=O)Nc2ncns2)CCC2(N[O])CCOC2(F)O1 + hydrogen atom, [H]      3.427
N-H   CC1(NC(=O)Nc2ncns2)CCC2([N]O)CCOC2(F)O1 + hydrogen atom, [H]      3.517
C-C   methyl radical, [CH3] + O=C(N[C]1CCC2(NO)CCOC2(F)O1)Nc1ncns1      3.794
C-N   CC1(N[C]=O)CCC2(NO)CCOC2(F)O1 + [NH]c1ncns1                       3.850
C-N   C[C]1CCC2(NO)CCOC2(F)O1 + [NH]C(=O)Nc1ncns1                       4.182
C-H   CC1(NC(=O)Nc2ncns2)[CH]CC2(NO)CCOC2(F)O1 + hydrogen atom, [H]     4.246
C-H   CC1(NC(=O)Nc2ncns2)CCC2(NO)C[CH]OC2(F)O1 + hydrogen atom, [H]     4.253
C-N   CC1([NH])CCC2(NO)CCOC2(F)O1 + O=[C]Nc1ncns1                       4.286
N-H   CC1(NC(=O)[N]c2ncns2)CCC2(NO)CCOC2(F)O1 + hydrogen atom, [H]      4.300
C-H   CC1(NC(=O)Nc2ncns2)C[CH]C2(NO)CCOC2(F)O1 + hydrogen atom, [H]     4.361
C-H   CC1(NC(=O)Nc2ncns2)CCC2(NO)[CH]COC2(F)O1 + hydrogen atom, [H]     4.390
C-H   [CH2]C1(NC(=O)Nc2ncns2)CCC2(NO)CCOC2(F)O1 + hydrogen atom, [H]    4.517
N-H   CC1([N]C(=O)Nc2ncns2)CCC2(NO)CCOC2(F)O1 + hydrogen atom, [H]      4.699
C-H   CC1(NC(=O)Nc2n[c]ns2)CCC2(NO)CCOC2(F)O1 + hydrogen atom, [H]      4.892
C-N   CC1(NC([NH])=O)CCC2(NO)CCOC2(F)O1 + [c]1ncns1                     5.057
C-F   CC1(NC(=O)Nc2ncns2)CCC2(NO)CCO[C]2O1 + fluorine atom, [F]         5.152

NC1CC([N+](=O)[O-])OC1=O

bond  radicals formed                                    bond dissociation enthalpy (eV)
C-N   NC1C[CH]OC1=O + O=[N+][O-]                         2.544
C-H   N[C]1CC([N+](=O)[O-])OC1=O + hydrogen atom, [H]    3.501
C-N   amino radical, [NH2] + O=C1[CH]CC([N+](=O)[O-])O1  3.557
C-H   NC1C[C]([N+](=O)[O-])OC1=O + hydrogen atom, [H]    4.199
C-H   NC1[CH]C([N+](=O)[O-])OC1=O + hydrogen atom, [H]   4.373
N-H   [NH]C1CC([N+](=O)[O-])OC1=O + hydrogen atom, [H]   4.382

CCCC(=O)N=CCC(=O)O

bond  radicals formed                                bond dissociation enthalpy (eV)
C-C   [CH2]CC + O=[C]N=CCC(=O)O                      3.167
C-N   CCC[C]=O + [N]=CCC(=O)O                        3.339
C-C   [CH2]C=NC(=O)CCC + O=[C]O                      3.470
C-C   ethyl radical, [CH2]C + [CH2]C(=O)N=CCC(=O)O   3.671
C-C   [CH]=NC(=O)CCC + [CH2]C(=O)O                   3.762
C-H   CCCC(=O)N=C[CH]C(=O)O + hydrogen atom, [H]     3.769
C-C   methyl radical, [CH3] + [CH2]CC(=O)N=CCC(=O)O  3.907
C-H   CC[CH]C(=O)N=CCC(=O)O + hydrogen atom, [H]     3.998
C-H   C[CH]CC(=O)N=CCC(=O)O + hydrogen atom, [H]     4.303
C-H   CCCC(=O)N=[C]CC(=O)O + hydrogen atom, [H]      4.303
C-H   [CH2]CCC(=O)N=CCC(=O)O + hydrogen atom, [H]    4.414
C-O   CCCC(=O)N=CC[C]=O + hydroxyl radical, [OH]     4.756
O-H   CCCC(=O)N=CCC([O])=O + hydrogen atom, [H]      4.811